Vibrations, computed (gas phase, harmonic)

CC/C=C/C=C/C=C/N, C8H13N:

Harmonic vibrations (cm^-1): 44, 72, 90, 129, 187, 193, 241, 262, 313, 351, 376, 424, 455, 544, 577, 664, 783, 810, 843, 880, 917, 930, 971, 1015, 1033, 1063, 1093, 1130, 1161, 1199, 1229, 1271, 1288, 1320, 1328, 1331, 1353, 1357, 1406, 1412, 1490, 1505, 1513, 1642, 1666, 1695, 1714, 3025, 3036, 3071, 3112, 3119, 3124, 3131, 3131, 3140, 3145, 3176, 3570, 3679
Zero-point energy: 121.1 kcal/mol
Entropy at 298.15 K (vibrations below 60 cm^-1 counted as 60): 425.2 J/(mol K)
Rotational constants (GHz): 10.903, 0.384, 0.381

CC/C=C/C=C\C=C/N, C8H13N:

Harmonic vibrations (cm^-1): 34, 50, 93, 124, 166, 199, 226, 258, 294, 371, 432, 456, 532, 570, 606, 702, 751, 780, 792, 856, 921, 944, 967, 984, 1002, 1037, 1084, 1096, 1128, 1164, 1215, 1262, 1277, 1311, 1318, 1339, 1360, 1401, 1412, 1488, 1492, 1506, 1513, 1625, 1658, 1693, 1702, 3025, 3037, 3073, 3114, 3120, 3126, 3142, 3156, 3166, 3189, 3212, 3584, 3690
Zero-point energy: 121.3 kcal/mol
Entropy at 298.15 K (vibrations below 60 cm^-1 counted as 60): 426.9 J/(mol K)
Rotational constants (GHz): 6.235, 0.465, 0.448

CC/C=C/C=C/C=C/NC(C)=O, C10H15NO:

Harmonic vibrations (cm^-1): 28, 34, 46, 60, 73, 118, 139, 166, 205, 221, 245, 267, 301, 374, 402, 419, 466, 512, 545, 564, 620, 651, 783, 812, 851, 886, 917, 940, 966, 980, 1008, 1019, 1035, 1057, 1094, 1130, 1157, 1193, 1230, 1239, 1279, 1284, 1308, 1317, 1329, 1344, 1384, 1406, 1412, 1437, 1478, 1490, 1496, 1506, 1513, 1535, 1654, 1695, 1708, 1764, 3026, 3038, 3056, 3074, 3113, 3120, 3125, 3134, 3134, 3138, 3142, 3150, 3159, 3220, 3646
Zero-point energy: 144.9 kcal/mol
Entropy at 298.15 K (vibrations below 60 cm^-1 counted as 60): 504.1 J/(mol K)
Rotational constants (GHz): 5.394, 0.189, 0.186

CC/C=C/C=C/C=C\NC(C)=O, C10H15NO:

Harmonic vibrations (cm^-1): 30, 35, 40, 54, 76, 107, 131, 154, 199, 217, 235, 272, 306, 386, 423, 459, 482, 517, 548, 607, 625, 680, 776, 789, 826, 878, 918, 944, 976, 977, 1000, 1011, 1034, 1058, 1068, 1094, 1135, 1166, 1202, 1248, 1253, 1280, 1295, 1324, 1333, 1339, 1369, 1404, 1413, 1428, 1477, 1490, 1496, 1506, 1513, 1520, 1646, 1692, 1704, 1767, 3027, 3038, 3056, 3074, 3114, 3121, 3126, 3129, 3133, 3134, 3146, 3160, 3185, 3237, 3661
Zero-point energy: 144.8 kcal/mol
Entropy at 298.15 K (vibrations below 60 cm^-1 counted as 60): 506.0 J/(mol K)
Rotational constants (GHz): 3.006, 0.219, 0.208